## Proton affinities (calculated, isolated molecules, 298.15 K, from a machine-learned potential, ±0.5 kcal/mol)

### N#Cc1nnc(Br)s1

ion formed: atom | proton affinity (kcal/mol)
- N#Cc1n[nH+]c(Br)s1: N | 195.6
- N#Cc1[nH+]nc(Br)s1: N | 193.8
- [NH+]#Cc1nnc(Br)s1: N | 178.5

### CCC(C)C=O

- CCC(C)C=[OH+]: O | 191.6

### C1NCC2CCC2CO1

- C1[NH2+]CC2CCC2CO1: N | 223.1

### NCCC(=O)Cl

- [NH3+]CCC(=O)Cl: N | 215.2

### CN(C=O)CC1CCC1

- CN(C=[OH+])CC1CCC1: O | 215.6

### CSC(C)OC(C)=O

- CSC(C)OC(C)=[OH+]: O | 203.6
- C[SH+]C(C)OC(C)=O: S | 202.1
- CSC(C)[OH+]C(C)=O: O | 185.1

### CCCCCS(C)(=O)=O

- CCCCCS(C)(=O)=[OH+]: O | 196.0

### CCc1coc(OC)n1

- CCc1coc(OC)[nH+]1: N | 221.4
- CCc1coc([OH+]C)n1: O | 171.7

### NCCC=CS

- [NH3+]CCC=CS: N | 224.0
- NCCC=C[SH2+]: S | 189.8

### NC(O)C(=O)OCC=O

- [NH3+]C(O)C(=O)OCC=O: N | 217.9
- NC(O)C(=[OH+])OCC=O: O | 202.4

### C=CCC1CN1

- C=CCC1C[NH2+]1: N | 223.9